Bonds broken and formed, computed (gas phase, 298.15 K, bond dissociation enthalpies in kcal/mol, ±0.5 kcal/mol):

CSc1cc(C)cnn1 + water (O) -> Cc1cnnc(O)c1 + methanethiol (CS): ΔH 2.6 kcal/mol
  broken: C-S in CSc1cc(C)cnn1 85.7, O-H in water (O) 118.6
  formed: C-O in Cc1cnnc(O)c1 115.6, S-H in methanethiol (CS) 86.1